Electron affinities of radicals (computed, gas phase, 298.15 K, ±2 kJ/mol)

radical: anion, electron affinity (kJ/mol)
- C#Cc1ccc(C[O])cn1: C#Cc1ccc(C[O-])cn1, 243.4
- [C]#Cc1ccc(N(C)C)cn1: [C-]#Cc1ccc(N(C)C)cn1, 292.5
- [C]#Cc1ccc(Cc2ccccc2)nc1: [C-]#Cc1ccc(Cc2ccccc2)nc1, 325.8
- [C]#Cc1ccc(CO)cn1: [C-]#Cc1ccc(CO)cn1, 335.1
- [C]#Cc1ccc(F)nc1: [C-]#Cc1ccc(F)nc1, 338.6
- [C]#Cc1ccc(Cl)cn1: [C-]#Cc1ccc(Cl)cn1, 341.6
- [C]#Cc1ccc(Cl)nc1: [C-]#Cc1ccc(Cl)nc1, 347.3